Calculated geometry (gas phase, Å, at the energy minimum):

26
C7H15BO3
H -1.602 -1.322 3.467
C 0.171 0.002 2.077
C 1.139 0.120 -0.272
C 0.507 0.900 0.904
C -1.051 -1.882 2.705
C -0.644 1.394 -1.200
B 0.603 -0.303 -2.770
H 1.088 -0.420 2.510
O 0.526 -1.540 -3.357
H -0.180 -2.347 3.178
H -0.676 -0.741 -1.014
H 1.982 0.683 -0.676
C 0.033 0.026 -1.343
H 1.213 1.644 1.276
O -0.669 -1.047 1.640
C -0.743 1.591 0.314
H -0.005 2.157 -1.649
H 1.508 -0.858 0.039
H -1.637 1.089 0.687
H -1.615 1.444 -1.694
H 0.061 -2.173 -2.810
H -0.336 0.576 2.864
H 1.581 0.349 -4.306
H -0.806 2.640 0.601
O 1.246 0.676 -3.468
H -1.694 -2.658 2.299

Structure: COC[C@@H]1CC[C@@H](B(O)O)C1